# Reaction enthalpies from bond strengths (calculated, isolated molecules, 298.15 K, bond dissociation enthalpies in kJ/mol, from a machine-learned potential, ±3 kJ/mol)

Cc1ccc(COCCc2ccccc2)cc1 + C (methane) -> CCOCc1ccc(C)cc1 + Cc1ccccc1 (toluene); broken C-C in Cc1ccc(COCCc2ccccc2)cc1 320.8, C-H in C (methane) 438.0; formed C-C in CCOCc1ccc(C)cc1 366.6, C-H in Cc1ccccc1 (toluene) 374.7; ΔH 758.8 - 741.3 = 17.5 kJ/mol

CC(C)c1cccc(C#N)n1 + CCl (chloromethane) -> C (methane) + CC(C)c1nc(C#N)ccc1Cl; broken H-C in CC(C)c1cccc(C#N)n1 474.4, C-Cl in CCl (chloromethane) 349.7; formed H-C in C (methane) 438.0, C-Cl in CC(C)c1nc(C#N)ccc1Cl 400.7; ΔH 824.1 - 838.7 = -14.6 kJ/mol